Computed vibrations (gas phase, harmonic):

C/C(=C/O)N(C)C, C5H11NO

Frequencies (harmonic, cm-1): 35, 188, 196, 218, 254, 260, 282, 323, 400, 453, 606, 617, 720, 742, 899, 996, 1004, 1060, 1068, 1121, 1168, 1184, 1203, 1235, 1288, 1360, 1401, 1421, 1439, 1469, 1482, 1492, 1501, 1511, 1512, 1525, 1737, 2975, 2978, 3027, 3079, 3079, 3083, 3120, 3128, 3130, 3220, 3637
Zero-point energy: 99.8 kcal/mol
Entropy at 298.15 K (vibrations below 60 cm^-1 counted as 60): 370.3 J/(mol K)
Rotational constants (GHz): 3.207, 2.172, 1.752

C/C(=C\O)S(C)(=O)=O, C4H8O3S

Frequencies (harmonic, cm-1): 62, 100, 158, 196, 220, 254, 309, 323, 351, 391, 432, 463, 527, 557, 744, 792, 930, 966, 975, 992, 1072, 1134, 1190, 1198, 1305, 1350, 1364, 1389, 1425, 1461, 1464, 1495, 1501, 1740, 3044, 3062, 3114, 3150, 3166, 3177, 3201, 3870
Zero-point energy: 78.1 kcal/mol
Entropy at 298.15 K (vibrations below 60 cm^-1 counted as 60): 395.4 J/(mol K)
Rotational constants (GHz): 2.890, 1.282, 1.112

C/C(=C/O)c1ccc(C#N)cc1, C10H9NO

Frequencies (harmonic, cm-1): 47, 66, 122, 160, 187, 209, 251, 291, 326, 403, 409, 447, 485, 536, 550, 585, 613, 634, 659, 752, 804, 856, 868, 902, 982, 998, 1003, 1038, 1069, 1095, 1130, 1176, 1200, 1224, 1246, 1300, 1332, 1362, 1412, 1423, 1439, 1488, 1506, 1547, 1596, 1656, 1708, 2280, 3032, 3092, 3124, 3183, 3196, 3208, 3209, 3212, 3787
Zero-point energy: 103.5 kcal/mol
Entropy at 298.15 K (vibrations below 60 cm^-1 counted as 60): 431.2 J/(mol K)
Rotational constants (GHz): 2.307, 0.498, 0.435